# Isomers of C7H8OS (calculated, gas phase, 298.15 K, ±1.7 kJ/mol)

isomer: ΔH relative to the lowest isomer listed (kJ/mol)
C#CC[C@H]1C=C1[S@](C)=O: 506
CO/C=C\c1cccs1: 121
Cc1cc(O)ccc1S: 0
COc1ccccc1S: 53
COc1cccc(S)c1: 55
C[C@H](C=O)c1cccs1: 52
C=Cc1scc(C)c1O: 74
C=Cc1cocc1SC: 141
C=COCc1cccs1: 136
c1csc([C@H]2CCO2)c1: 144
OCc1ccccc1S: 23
C#C/C=C\[C@H](C=O)SC: 266